**Computed conformers (gas phase, atoms numbered as in the SMILES, hydrogens last, ±0.004 eV)**

**C=C[C@H]1CCC[C@H](C(C)C)N1**

| conformer | shape | relative energy (eV) |
| --- | --- | --- |
| 1 | C1-C2-C3-C4 -111°; C6-C7-C8-C9 66°; C2 on C3 equatorial; C8 on C7 axial | 0.000 |
| 2 | C1-C2-C3-C4 -136°; C6-C7-C8-C9 179°; C2 on C3 axial; C8 on C7 equatorial | 0.002 |
| 3 | C1-C2-C3-C4 13°; C6-C7-C8-C9 -56°; C2 on C3 axial; C8 on C7 equatorial | 0.030 |
| 4 | C1-C2-C3-C4 13°; C6-C7-C8-C9 57°; C2 on C3 axial; C8 on C7 equatorial | 0.030 |
| 5 | C1-C2-C3-C4 -132°; C6-C7-C8-C9 59°; C2 on C3 equatorial; C8 on C7 axial | 0.031 |

**C=C[C@H]1CCC[C@@H](C(C)C)N1**

| conformer | shape | relative energy (eV) |
| --- | --- | --- |
| 1 | C1-C2-C3-C4 118°; C6-C7-C8-C9 -57°; C2 on C3 equatorial; C8 on C7 equatorial | 0.000 |
| 2 | C1-C2-C3-C4 -110°; C6-C7-C8-C9 -58°; C2 on C3 equatorial; C8 on C7 equatorial | 0.015 |
| 3 | C1-C2-C3-C4 -111°; C6-C7-C8-C9 -172°; C2 on C3 equatorial; C8 on C7 equatorial | 0.020 |
| 4 | C1-C2-C3-C4 -133°; C6-C7-C8-C9 70°; C2 on C3 equatorial; C8 on C7 equatorial | 0.059 |
| 5 | C1-C2-C3-C4 2°; C6-C7-C8-C9 -174°; C2 on C3 equatorial; C8 on C7 equatorial | 0.059 |